Computed geometry (gas phase, Å, at the energy minimum):

34
C12H16N5P
H 0.19 -0.51 1.85
H 0.99 2.16 -2.25
H 0.99 2.05 -0.48
H -3.84 1.42 -0.58
C 1.46 -1.60 -0.27
N -0.18 1.21 2.92
C -0.78 1.08 0.82
P -2.47 -0.62 -0.62
N -0.71 2.32 2.56
H 3.45 -0.54 2.86
H 0.89 -1.90 -1.15
N -0.30 0.72 -1.55
N -1.10 2.29 1.26
H -3.62 0.74 1.04
H -3.72 -1.11 -2.62
N -0.23 0.41 1.84
C -1.04 0.53 -0.53
H -4.74 -0.03 -0.08
C 2.90 -0.05 0.85
C 2.13 0.50 -1.49
C 0.94 1.47 -1.41
C -3.79 0.50 -0.01
C -2.78 -0.59 -2.42
C 2.18 -0.41 -0.29
H -1.98 -1.10 -2.94
H 3.04 1.09 -1.55
H -2.85 0.43 -2.79
H 0.87 -3.32 0.87
C 1.44 -2.41 0.87
C 2.89 -0.85 1.98
C 2.15 -2.03 2.00
H 2.14 -2.65 2.88
H 2.04 -0.08 -2.41
H 3.46 0.88 0.85

Structure: CP(C)/C(=N/CCc1ccccc1)c1nnn[nH]1

29
C12H16S
H 2.49 -3.88 -1.22
C -3.08 3.01 1.30
H 0.89 -3.27 -1.84
C 1.43 0.08 -1.37
C 0.17 1.35 0.28
C 0.52 -0.06 0.83
C -1.66 2.91 1.22
H -0.05 -3.38 0.48
C 0.52 1.29 -1.23
C -3.71 1.97 0.69
C 0.82 -0.92 -0.40
H 0.96 2.23 -1.58
H 0.81 2.09 0.77
H -0.27 -0.47 1.45
S -2.59 0.85 0.03
H 1.54 -3.99 1.11
H -3.60 3.83 1.77
H -0.13 -1.27 -0.83
H 1.43 0.00 1.44
C -1.23 1.79 0.56
H -4.77 1.79 0.60
C 1.02 -3.39 0.38
H -0.40 1.13 -1.80
H 2.65 -1.90 0.30
C 1.67 -2.13 -0.11
H -0.97 3.63 1.63
H 1.49 -0.29 -2.39
C 1.59 -3.32 -1.02
H 2.45 0.33 -1.04

Structure: c1csc([C@@H]2CC[C@@H](C3CC3)C2)c1

29
C12H16S
H 1.52 -0.62 -1.75
H -0.62 0.57 2.02
C -1.79 1.33 0.46
H -2.94 1.52 2.26
H 3.63 -1.93 -1.97
H 1.40 -2.98 -2.53
C -3.90 2.33 0.43
C -0.55 0.64 0.93
C 1.18 -1.04 0.37
C 1.70 -1.38 -1.00
H -0.71 -0.81 -0.68
C -2.88 1.70 1.20
C 2.96 -2.18 -1.15
H 2.79 0.46 0.47
H -4.13 2.86 -1.69
H -4.83 2.69 0.84
C 1.63 -2.80 -1.49
C 0.77 1.34 0.58
C 1.81 0.27 0.91
S -2.01 1.76 -1.20
C -0.34 -0.78 0.35
H 3.45 -2.50 -0.25
H 1.24 -3.54 -0.80
H 0.91 2.27 1.13
C -3.56 2.43 -0.89
H 0.79 1.58 -0.49
H -0.91 -1.52 0.91
H 1.43 -1.87 1.03
H 1.93 0.21 1.99

Structure: c1csc([C@@H]2CC[C@H](C3CC3)C2)c1

25
C7H14N2O2
H 1.79 -2.45 1.63
O -3.41 1.17 -2.38
H 1.36 -2.86 -0.03
O -2.31 3.04 -2.20
H -3.67 1.71 0.11
N -2.80 2.02 -1.74
H 0.95 0.68 -1.22
C 1.26 -0.73 0.41
C 1.86 -2.12 0.59
H -2.11 2.61 0.15
N -0.89 0.47 0.67
C -1.92 0.48 -0.06
H 2.38 -0.34 -1.40
C 1.34 -0.33 -1.06
C -2.65 1.77 -0.28
C 2.01 0.28 1.27
H 0.78 -1.01 -1.69
H 1.58 1.27 1.18
H -2.31 -0.40 -0.57
H 1.98 -0.01 2.32
H -0.72 -1.61 0.28
H -0.25 -1.05 1.90
C -0.21 -0.80 0.84
H 3.06 0.32 0.96
H 2.92 -2.11 0.32

Structure: CC(C)(C)C/N=C/C[N+](=O)[O-]

23
C12H9NO
C 3.48 0.27 2.65
C 2.26 0.47 1.92
C -1.37 -2.12 -2.35
C -1.69 -0.04 -1.22
H -1.06 -0.13 2.13
H -3.01 -0.55 -2.48
C 2.29 1.14 0.69
C -0.11 0.89 0.50
H -2.22 1.19 0.40
H 1.13 1.85 -0.96
N 4.46 0.11 3.25
C -0.94 -1.14 -1.42
H -2.14 -3.62 -3.87
H 3.23 1.49 0.30
H -1.33 2.00 -0.86
C -1.80 -2.91 -3.17
H 1.03 -0.49 3.39
H -0.03 -1.28 -0.87
O -2.85 0.19 -1.88
C 1.11 1.34 -0.01
C 1.05 0.02 2.44
C -1.38 1.08 -0.28
C -0.12 0.23 1.73

Structure: C#C/C=C(\O)Cc1ccc(C#N)cc1

14
C4H8FN
H 2.44 -1.69 0.05
C -0.08 -0.16 0.68
H -0.08 -0.42 1.74
C -1.37 0.36 0.12
H -2.29 1.10 -1.68
H -0.58 1.52 -1.51
C -1.32 0.74 -1.34
N 0.96 -0.28 -0.03
H 2.94 -0.02 0.43
C 2.15 -0.77 0.55
H -1.03 -0.11 -1.96
H -2.13 -0.41 0.30
H -1.68 1.21 0.74
F 2.06 -1.06 1.91

Structure: CC/C=N/CF